Computed conformers (isolated molecules, atoms numbered as in the SMILES, hydrogens last, ±0.1 kcal/mol)

C[C@@H]1CCC[C@H]1C=[N+]=[N-]:

conformer  shape              energy above the lowest (kcal/mol)
1          C5-C6-C7-N8 -132°  0.00
2          C5-C6-C7-N8 49°    0.27
3          C5-C6-C7-N8 63°    0.29
4          C5-C6-C7-N8 85°    0.33

CC(=O)NCC(=O)Cl:

conformer  shape                                                 energy above the lowest (kcal/mol)
1          C1-C2-N4-C5 -169°; C2-N4-C5-C6 81°; N4-C5-C6-O7 3°    0.00
2          C1-C2-N4-C5 180°; C2-N4-C5-C6 -180°; N4-C5-C6-O7 -1°  0.20
3          C1-C2-N4-C5 172°; C2-N4-C5-C6 -61°; N4-C5-C6-O7 150°  1.34
4          C1-C2-N4-C5 -14°; C2-N4-C5-C6 -74°; N4-C5-C6-O7 2°    3.33
5          C1-C2-N4-C5 -1°; C2-N4-C5-C6 -180°; N4-C5-C6-O7 0°    4.28

C=C(/C=C/c1ccncc1)COC:

conformer  shape                                                                          energy above the lowest (kcal/mol)
1          C1-C2-C3-C4 179°; C3-C4-C5-C6 172°; C1-C2-C11-O12 -122°; C2-C11-O12-C13 64°    0.00
2          C1-C2-C3-C4 180°; C3-C4-C5-C6 175°; C1-C2-C11-O12 -1°; C2-C11-O12-C13 -180°    0.42
3          C1-C2-C3-C4 178°; C3-C4-C5-C6 -10°; C1-C2-C11-O12 -116°; C2-C11-O12-C13 -180°  0.87
4          C1-C2-C3-C4 -177°; C3-C4-C5-C6 5°; C1-C2-C11-O12 -9°; C2-C11-O12-C13 -83°      1.07
5          C1-C2-C3-C4 31°; C3-C4-C5-C6 175°; C1-C2-C11-O12 -132°; C2-C11-O12-C13 67°     2.41

C=C(/C=C\c1ccncc1)COC:

conformer  shape                                                                            energy above the lowest (kcal/mol)
1          C1-C2-C3-C4 -171°; C3-C4-C5-C6 -122°; C1-C2-C11-O12 -124°; C2-C11-O12-C13 -172°  0.00
2          C1-C2-C3-C4 56°; C3-C4-C5-C6 -140°; C1-C2-C11-O12 -119°; C2-C11-O12-C13 -176°    0.38
3          C1-C2-C3-C4 -180°; C3-C4-C5-C6 90°; C1-C2-C11-O12 0°; C2-C11-O12-C13 -180°       0.51
4          C1-C2-C3-C4 38°; C3-C4-C5-C6 -132°; C1-C2-C11-O12 -121°; C2-C11-O12-C13 76°      1.02
5          C1-C2-C3-C4 49°; C3-C4-C5-C6 40°; C1-C2-C11-O12 2°; C2-C11-O12-C13 -179°         1.02

NC(=O)[C@@H](F)COc1ccccc1:

conformer  shape                                                                                      energy above the lowest (kcal/mol)
1          H14-N1-C2-O3 174°; N1-C2-C4-F5 -3°; C2-C4-C6-O7 -58°; C4-C6-O7-C8 179°; C6-O7-C8-C9 179°   0.00
2          H14-N1-C2-O3 -179°; N1-C2-C4-F5 1°; C2-C4-C6-O7 170°; C4-C6-O7-C8 179°; C6-O7-C8-C9 -178°  0.20
3          H14-N1-C2-O3 -3°; N1-C2-C4-F5 -1°; C2-C4-C6-O7 160°; C4-C6-O7-C8 -77°; C6-O7-C8-C9 177°    0.22
4          H14-N1-C2-O3 6°; N1-C2-C4-F5 -2°; C2-C4-C6-O7 -58°; C4-C6-O7-C8 134°; C6-O7-C8-C9 -46°     1.11

C#CCC[C@@H](CN)C(C)C:

conformer  shape                                                                                      energy above the lowest (kcal/mol)
1          C2-C3-C4-C5 55°; C3-C4-C5-C6 48°; C4-C5-C6-N7 60°; C5-C6-N7-H19 -175°; C4-C5-C8-C9 -176°   0.00
2          C2-C3-C4-C5 -54°; C3-C4-C5-C6 176°; C4-C5-C6-N7 -66°; C5-C6-N7-H19 176°; C4-C5-C8-C9 -68°  0.62
3          C2-C3-C4-C5 171°; C3-C4-C5-C6 48°; C4-C5-C6-N7 60°; C5-C6-N7-H19 -175°; C4-C5-C8-C9 -178°  0.89
4          C2-C3-C4-C5 57°; C3-C4-C5-C6 53°; C4-C5-C6-N7 43°; C5-C6-N7-H19 -170°; C4-C5-C8-C9 -75°    0.94
5          C2-C3-C4-C5 57°; C3-C4-C5-C6 63°; C4-C5-C6-N7 180°; C5-C6-N7-H19 56°; C4-C5-C8-C9 -62°     1.02